Effects of one substituent (calculated, isolated molecules, 298.15 K, from a machine-learned potential, ±0.5 kcal/mol)

Bond dissociation enthalpy:

| substituent | molecule | product | bond dissociation enthalpy (kcal/mol) |
| --- | --- | --- | --- |
| trimethylsilyl | C[Si](C)(C)C1CCN1 | C[Si](C)(C)C1[CH]CN1 + [H] | 99.1 |
| carboxy | O=C(O)C1CCN1 | O=C(O)C1[CH]CN1 + [H] | 101.5 |
| allyl | C=CCC1CCN1 | C=CCC1[CH]CN1 + [H] | 101.7 |
| carboxymethyl | O=C(O)CC1CCN1 | O=C(O)CC1[CH]CN1 + [H] | 102.0 |
| vinyl | C=CC1CCN1 | C=CC1[CH]CN1 + [H] | 102.1 |
| nitro | O=[N+]([O-])C1CCN1 | O=[N+]([O-])C1[CH]CN1 + [H] | 102.6 |
| ethynyl | C#CC1CCN1 | C#CC1[CH]CN1 + [H] | 102.6 |
| fluoro | FC1CCN1 | FC1[CH]CN1 + [H] | 103.1 |

Deprotonation enthalpy:

| substituent | molecule | product | deprotonation enthalpy (kcal/mol) |
| --- | --- | --- | --- |
| cyanomethyl | N#CCCNC(=O)CC(F)(F)F | N#CCC[N-]C(=O)CC(F)(F)F | 339.2 |
| chloro | O=C(CC(F)(F)F)NCCl | O=C(CC(F)(F)F)[N-]CCl | 340.3 |
| acetamido | CC(=O)NCNC(=O)CC(F)(F)F | CC(=O)NC[N-]C(=O)CC(F)(F)F | 341.7 |
| acetyl | CC(=O)CNC(=O)CC(F)(F)F | CC(=O)C[N-]C(=O)CC(F)(F)F | 342.6 |
| methoxycarbonyl | COC(=O)CNC(=O)CC(F)(F)F | COC(=O)C[N-]C(=O)CC(F)(F)F | 346.5 |
| amino | NCNC(=O)CC(F)(F)F | NC[N-]C(=O)CC(F)(F)F | 347.6 |
| vinyl | C=CCNC(=O)CC(F)(F)F | C=CC[N-]C(=O)CC(F)(F)F | 348.2 |
| dimethylamino | CN(C)CNC(=O)CC(F)(F)F | CN(C)C[N-]C(=O)CC(F)(F)F | 348.7 |

| substituent | molecule | product | deprotonation enthalpy (kcal/mol) |
| --- | --- | --- | --- |
| formyl | NCNC(=O)C(N)C=O | NCNC(=O)[C-](N)C=O | 341.0 |
| acetyl | CC(=O)C(N)C(=O)NCN | CC(=O)[C-](N)C(=O)NCN | 344.5 |
| ethynyl | C#CC(N)C(=O)NCN | C#C[C-](N)C(=O)NCN | 352.6 |
| vinyl | C=CC(N)C(=O)NCN | C=C[C-](N)C(=O)NCN | 354.9 |
| methylthio | CSC(N)C(=O)NCN | CS[C-](N)C(=O)NCN | 361.4 |
| hydroxymethyl | NCNC(=O)C(N)CO | NCNC(=O)[C-](N)CO | 367.7 |
| methoxy | COC(N)C(=O)NCN | CO[C-](N)C(=O)NCN | 374.6 |
| amino | NCNC(=O)C(N)N | NCNC(=O)[C-](N)N | 375.2 |